# Conformers (computed, isolated molecules, atoms numbered as in the SMILES, hydrogens last, ±0.1 kcal/mol)

## C#C[C@H]1C[C@](N)(NCNC)[C@@](F)(C=O)N1

conformer: shape, ΔE (kcal/mol)
1: C4-C5-N6-H20 -63°; C4-C5-N7-C8 -177°; C5-N7-C8-N9 54°; N7-C8-N9-C10 -170°; C5-C11-C13-O14 -160°, 0.00
2: C4-C5-N6-H20 172°; C4-C5-N7-C8 64°; C5-N7-C8-N9 -75°; N7-C8-N9-C10 -167°; C5-C11-C13-O14 105°, 1.42
3: C4-C5-N6-H20 142°; C4-C5-N7-C8 178°; C5-N7-C8-N9 73°; N7-C8-N9-C10 -174°; C5-C11-C13-O14 53°; hydrogen bond N6-H···O14 2.11 Å, 1.48
4: C4-C5-N6-H20 -171°; C4-C5-N7-C8 76°; C5-N7-C8-N9 98°; N7-C8-N9-C10 179°; C5-C11-C13-O14 107°, 2.46
5: C4-C5-N6-H20 -63°; C4-C5-N7-C8 48°; C5-N7-C8-N9 56°; N7-C8-N9-C10 -175°; C5-C11-C13-O14 126°, 3.45

## C#C[C@H]1C[C@@](N)(NCNC)[C@@](F)(C=O)N1

1: C4-C5-N6-H20 -65°; C4-C5-N7-C8 -57°; C5-N7-C8-N9 -173°; N7-C8-N9-C10 75°; C5-C11-C13-O14 111°, 0.00
2: C4-C5-N6-H20 82°; C4-C5-N7-C8 178°; C5-N7-C8-N9 -67°; N7-C8-N9-C10 -93°; C5-C11-C13-O14 45°, 1.98
3: C4-C5-N6-H20 -55°; C4-C5-N7-C8 165°; C5-N7-C8-N9 163°; N7-C8-N9-C10 180°; C5-C11-C13-O14 129°, 2.97
4: C4-C5-N6-H20 -57°; C4-C5-N7-C8 33°; C5-N7-C8-N9 89°; N7-C8-N9-C10 75°; C5-C11-C13-O14 -78°; hydrogen bond N15-H···N9 2.14 Å, 3.49
5: C4-C5-N6-H20 -52°; C4-C5-N7-C8 -65°; C5-N7-C8-N9 174°; N7-C8-N9-C10 -179°; C5-C11-C13-O14 97°, 4.19

## CC(=O)OCC(=O)NCC#N

1: C1-C2-O4-C5 176°; C2-O4-C5-C6 87°; O4-C5-C6-O7 111°; C5-C6-N8-C9 174°; C6-N8-C9-C10 -101°; hydrogen bond N8-H···O3 2.00 Å, 0.00
2: C1-C2-O4-C5 -180°; C2-O4-C5-C6 179°; O4-C5-C6-O7 179°; C5-C6-N8-C9 177°; C6-N8-C9-C10 -108°, 0.31
3: C1-C2-O4-C5 -174°; C2-O4-C5-C6 -87°; O4-C5-C6-O7 -120°; C5-C6-N8-C9 176°; C6-N8-C9-C10 -92°; hydrogen bond N8-H···O3 2.02 Å, 0.39
4: C1-C2-O4-C5 -173°; C2-O4-C5-C6 -87°; O4-C5-C6-O7 -120°; C5-C6-N8-C9 176°; C6-N8-C9-C10 -93°; hydrogen bond N8-H···O3 2.01 Å, 0.40

## N[C@H](C(=O)NCC(F)(F)F)C(F)(F)F

1: H15-N1-C2-C3 75°; N1-C2-C3-O4 -161°; C2-C3-N5-C6 -180°; C3-N5-C6-C7 108°; N5-C6-C7-F8 178°, 0.00
2: H15-N1-C2-C3 77°; N1-C2-C3-O4 -162°; C2-C3-N5-C6 174°; C3-N5-C6-C7 -108°; N5-C6-C7-F8 61°, 0.04
3: H15-N1-C2-C3 39°; N1-C2-C3-O4 -26°; C2-C3-N5-C6 173°; C3-N5-C6-C7 -104°; N5-C6-C7-F8 62°, 0.94
4: H15-N1-C2-C3 -139°; N1-C2-C3-O4 13°; C2-C3-N5-C6 -177°; C3-N5-C6-C7 106°; N5-C6-C7-F8 -60°; hydrogen bond N1-H···O4 2.09 Å, 1.01